**Vibrations, computed (isolated molecules, harmonic)**

O=[N+]([O-])c1cccc(Cc2cccs2)c1, C11H9NO2S

Frequencies (harmonic, cm-1): 5, 21, 41, 64, 161, 173, 201, 249, 289, 348, 404, 432, 474, 491, 531, 568, 575, 643, 674, 687, 709, 712, 750, 768, 819, 825, 844, 869, 909, 917, 922, 952, 956, 1006, 1018, 1060, 1098, 1105, 1120, 1160, 1183, 1212, 1237, 1270, 1318, 1331, 1354, 1387, 1397, 1474, 1483, 1486, 1520, 1580, 1592, 1635, 1669, 3044, 3089, 3179, 3205, 3206, 3219, 3224, 3238, 3256
Zero-point energy: 112.0 kcal/mol
Entropy at 298.15 K (vibrations below 60 cm^-1 counted as 60): 472.3 J/(mol K)
Rotational constants (GHz): 1.329, 0.265, 0.249

OB(O)Cc1cccc(CF)c1, C8H10BFO2

Frequencies (harmonic, cm-1): 13, 22, 36, 83, 135, 235, 255, 309, 328, 378, 439, 450, 473, 524, 564, 601, 623, 664, 715, 750, 791, 825, 862, 920, 927, 946, 997, 1013, 1018, 1030, 1038, 1048, 1108, 1150, 1181, 1193, 1222, 1262, 1294, 1334, 1346, 1371, 1411, 1439, 1457, 1483, 1520, 1527, 1637, 1659, 3040, 3064, 3086, 3121, 3163, 3169, 3182, 3202, 3840, 3855
Zero-point energy: 109.1 kcal/mol
Entropy at 298.15 K (vibrations below 60 cm^-1 counted as 60): 447.4 J/(mol K)
Rotational constants (GHz): 1.610, 0.489, 0.431

OB(O)c1cccc(CC2CCC2)c1, C11H15BO2

Frequencies (harmonic, cm-1): 23, 26, 50, 80, 137, 140, 167, 220, 280, 328, 342, 398, 416, 446, 491, 501, 533, 578, 596, 631, 691, 714, 720, 766, 790, 814, 878, 895, 913, 925, 937, 940, 967, 985, 993, 1002, 1017, 1031, 1058, 1099, 1114, 1131, 1145, 1196, 1199, 1214, 1236, 1257, 1260, 1266, 1275, 1291, 1314, 1334, 1350, 1385, 1387, 1416, 1464, 1481, 1489, 1493, 1517, 1526, 1631, 1651, 3027, 3040, 3050, 3055, 3067, 3076, 3112, 3118, 3131, 3147, 3167, 3177, 3196, 3862, 3896
Zero-point energy: 153.9 kcal/mol
Entropy at 298.15 K (vibrations below 60 cm^-1 counted as 60): 480.6 J/(mol K)
Rotational constants (GHz): 1.195, 0.359, 0.299

OCc1cccc(Br)c1, C7H7BrO

Frequencies (harmonic, cm-1): 27, 143, 168, 189, 280, 308, 318, 418, 443, 507, 622, 680, 706, 797, 850, 897, 926, 988, 1000, 1014, 1077, 1093, 1120, 1184, 1209, 1234, 1298, 1335, 1371, 1418, 1460, 1509, 1516, 1620, 1645, 3028, 3094, 3189, 3192, 3205, 3216, 3835
Zero-point energy: 77.4 kcal/mol
Entropy at 298.15 K (vibrations below 60 cm^-1 counted as 60): 389.5 J/(mol K)
Rotational constants (GHz): 2.758, 0.528, 0.452